Computed reaction enthalpies from bond strengths (isolated molecules, 298.15 K, bond dissociation enthalpies in kJ/mol, ±2 kJ/mol)

c1coc(C2COOC2)c1 + chlorine (ClCl) → Clc1coc(C2COOC2)c1 + hydrogen chloride (Cl): ΔH -108.4 kJ/mol
  broken: C-H in c1coc(C2COOC2)c1 502.1, Cl-Cl in chlorine (ClCl) 242.0
  formed: C-Cl in Clc1coc(C2COOC2)c1 421.4, H-Cl in hydrogen chloride (Cl) 431.1

COCC=Cc1cccc(-c2ccccc2)c1 + chlorine (ClCl) → Clc1cccc(-c2ccccc2)c1 + COCC=CCl: ΔH -72.7 kJ/mol
  broken: C-C in COCC=Cc1cccc(-c2ccccc2)c1 489.0, Cl-Cl in chlorine (ClCl) 242.0
  formed: C-Cl in Clc1cccc(-c2ccccc2)c1 405.4, C-Cl in COCC=CCl 398.3

O=CCCC[N+](=O)[O-] + bromine (BrBr) → O=CCBr + O=[N+]([O-])CCBr: ΔH -0.8 kJ/mol
  broken: C-C in O=CCCC[N+](=O)[O-] 354.9, Br-Br in bromine (BrBr) 192.5
  formed: C-Br in O=CCBr 256.4, C-Br in O=[N+]([O-])CCBr 291.8

C#CCC(C)CF + water (O) → C#CCC(CO)CF + hydrogen ([H][H]): ΔH 92.3 kJ/mol
  broken: C-H in C#CCC(C)CF 427.1, O-H in water (O) 496.4
  formed: C-O in C#CCC(CO)CF 395.8, H-H in hydrogen ([H][H]) 435.4

NCc1ccnc(C2CC2)c1 + ammonia (N) → NCN + 2-cyclopropylpyridine (c1ccc(C2CC2)nc1): ΔH 42.8 kJ/mol
  broken: C-C in NCc1ccnc(C2CC2)c1 397.2, N-H in ammonia (N) 448.6
  formed: C-N in NCN 342.5, C-H in 2-cyclopropylpyridine (c1ccc(C2CC2)nc1) 460.5